Reaction enthalpies from bond strengths, calculated (isolated molecules, 298.15 K, bond dissociation enthalpies in kcal/mol, machine-learned potential, ±0.4 kcal/mol)

CS(=O)CCCF + [H][H] -> F + CCCS(C)=O; broken F-C in CS(=O)CCCF 113.4, H-H in [H][H] 104.1; formed F-H in F 136.3, C-H in CCCS(C)=O 101.5; ΔH 217.5 - 237.8 = -20.3 kcal/mol